Computed electron affinities of radicals (isolated molecules, 298.15 K, from a machine-learned potential, ±3 kJ/mol)

radical: anion, electron affinity (kJ/mol)
[C]#CCCNC(=O)CCc1ccccc1: [C-]#CCCNC(=O)CCc1ccccc1, 331.1
C#CCC[N]C(=O)CCc1ccccc1: C#CCC[N-]C(=O)CCc1ccccc1, 291.0
C#CCCNC(=O)[CH]Cc1ccccc1: C#CCCNC(=O)[CH-]Cc1ccccc1, 173.4